Calculated positions (nm), a relaxed molecule. Atoms in no particular order

| atom | x (nm) | y (nm) | z (nm) |
| --- | --- | --- | --- |
| H1 | 0.1043 | 0.4354 | -0.2969 |
| H2 | 0.0821 | -0.5056 | 0.2097 |
| C3 | 0.1235 | 0.3299 | -0.2768 |
| O4 | 0.0003 | -0.3427 | 0.5505 |
| C5 | -0.0696 | 0.3256 | -0.0391 |
| C6 | 0.0322 | -0.1933 | 0.0827 |
| C7 | 0.0109 | 0.0662 | -0.1757 |
| C8 | -0.0004 | -0.1965 | 0.3226 |
| C9 | -0.1712 | 0.2616 | -0.3209 |
| H10 | 0.1243 | 0.0795 | 0.0300 |
| C11 | 0.0013 | -0.1278 | 0.2023 |
| H12 | 0.1520 | 0.2827 | -0.3709 |
| Si13 | -0.0269 | 0.2473 | -0.2033 |
| O14 | 0.0525 | -0.5249 | 0.4459 |
| N15 | 0.0271 | -0.4054 | 0.4492 |
| H16 | -0.1568 | 0.2787 | 0.0066 |
| H17 | 0.0132 | 0.3188 | 0.0315 |
| H18 | 0.0618 | -0.1826 | -0.1326 |
| H19 | -0.1956 | 0.3661 | -0.3404 |
| C20 | 0.0349 | -0.1211 | -0.0470 |
| H21 | 0.2088 | 0.3236 | -0.2091 |
| C22 | 0.0613 | -0.3297 | 0.0861 |
| H23 | 0.0853 | -0.3813 | -0.0058 |
| H24 | 0.0374 | 0.0089 | -0.2648 |
| H25 | -0.0216 | -0.0220 | 0.2013 |
| H26 | -0.2601 | 0.2134 | -0.2800 |
| H27 | -0.1495 | 0.0163 | -0.0108 |
| H28 | -0.1487 | 0.2143 | -0.4165 |
| C29 | 0.0787 | 0.0225 | -0.0490 |
| C30 | -0.0639 | -0.0104 | -0.0703 |
| C31 | 0.0290 | -0.3320 | 0.3222 |
| H32 | -0.0927 | 0.4314 | -0.0526 |
| C33 | 0.0599 | -0.4002 | 0.2057 |
| H34 | -0.0240 | -0.1473 | 0.4157 |

Bonds of each atom but hydrogen, with their lengths:
C3: H1 0.1091, H12 0.1091, Si13 0.1867, H21 0.1091
O4: N15 0.1221
C5: Si13 0.1869, H16 0.1091, H17 0.1090, H32 0.1091
C6: C11 0.1398, C20 0.1485, C22 0.1395
C7: Si13 0.1871, H24 0.1092, C29 0.1502, C30 0.1502
C8: C11 0.1385, C31 0.1387, H34 0.1079
C9: Si13 0.1867, H19 0.1091, H26 0.1091, H28 0.1090
C11: C6 0.1398, C8 0.1385, H25 0.1083
Si13: C3 0.1867, C5 0.1869, C7 0.1871, C9 0.1867
O14: N15 0.1222
N15: O4 0.1221, O14 0.1222, C31 0.1467
C20: C6 0.1485, H18 0.1088, C29 0.1501, C30 0.1502
C22: C6 0.1395, H23 0.1081, C33 0.1388
C29: C7 0.1502, H10 0.1076, C20 0.1501, C30 0.1479
C30: C7 0.1502, C20 0.1502, H27 0.1076, C29 0.1479
C31: C8 0.1387, N15 0.1467, C33 0.1385
C33: H2 0.1078, C22 0.1388, C31 0.1385

Double bond: O4=N15
Aromatic bonds: C6:C11, C6:C22, C8:C11, C8:C31, C22:C33, C31:C33

SMILES: C[Si](C)(C)[C@H]1[C@@H]2[C@@H](c3ccc([N+](=O)[O-])cc3)[C@@H]21

Atoms in the order of the SMILES: C9, Si13, C3, C5, C7, C29, C20, C6, C11, C8, C31, N15, O4, O14, C33, C22, C30